**Reaction thermochemistry (computed, isolated molecules, 298.15 K, ±0.03 eV)**

reaction: type; reaction enthalpy (eV); Gibbs energy of reaction (eV)
- CSc1cc(C(F)(F)F)on1 + O[N+](=O)[O-] → CSc1noc(C(F)(F)F)c1[N+](=O)[O-] + O: nitration of the aromatic ring with nitric acid; -0.816; -0.729
- CSc1cc(C(N)=O)no1 + O → CSc1cc(C(=O)O)no1 + N: hydrolysis of the C(=O)-N bond; 0.233; 0.251
- CSc1cc(C)on1 + OO → Cc1cc(S(C)=O)no1 + O: oxidation of the sulfur atom with hydrogen peroxide; -2.002; -1.944
- CSc1cc(CN)no1 + OO → CS(=O)c1cc(CN)no1 + O: oxidation of the sulfur atom with hydrogen peroxide; -2.010; -1.955
- CSc1cc(CN)on1 + OO → CS(=O)c1cc(CN)on1 + O: oxidation of the sulfur atom with hydrogen peroxide; -1.994; -1.933
- CSc1cc([N+](=O)[O-])no1 + 3 [H][H] → CSc1cc(N)no1 + 2 O: reduction of the nitro group with hydrogen; -5.202; -5.058
- CSc1ccno1 + ClCl → ClCSc1ccno1 + Cl: chlorination of a saturated carbon; -1.114; -1.088
- C[Si](C)(C)c1ccno1 + O[N+](=O)[O-] → C[Si](C)(C)c1oncc1[N+](=O)[O-] + O: nitration of the aromatic ring with nitric acid; -1.169; -1.083